Geometry and vibrations (computed, gas phase, Å, at the energy minimum)

CC(=O)N/C=C/C=C/C#N, C7H8N2O

18
C7H8N2O
C -2.311 1.563 2.595
C -1.007 1.474 1.850
O -0.091 2.248 2.023
N -0.930 0.452 0.925
C 0.185 0.257 0.133
C 0.300 -0.725 -0.777
C 1.491 -0.874 -1.571
C 1.656 -1.841 -2.493
C 2.855 -1.958 -3.255
N 3.823 -2.067 -3.883
H -2.890 2.386 2.179
H -2.900 0.651 2.530
H -2.102 1.790 3.636
H -1.714 -0.168 0.824
H 0.970 0.976 0.315
H -0.510 -1.430 -0.931
H 2.293 -0.164 -1.407
H 0.882 -2.570 -2.690

Harmonic vibrations (cm^-1): 14, 54, 65, 90, 146, 162, 219, 261, 316, 350, 452, 485, 502, 529, 603, 617, 647, 808, 872, 959, 960, 1003, 1016, 1018, 1058, 1193, 1205, 1238, 1276, 1312, 1325, 1342, 1408, 1477, 1496, 1524, 1661, 1701, 1779, 2268, 3058, 3137, 3156, 3162, 3173, 3192, 3215, 3645
Zero-point energy: 366 kJ/mol
Entropy at 298.15 K (vibrations below 60 cm^-1 counted as 60): 436.5 J/(mol K)
Rotational constants (GHz): 7.034, 0.370, 0.352

N#C[C@@H]1CCN[C@H](CCc2c(CN)nnc(O)c2NN)C1, C13H21N7O

42
C13H21N7O
N 5.986 -0.355 0.308
C 4.890 -0.361 -0.062
C 3.502 -0.330 -0.527
C 3.400 0.331 -1.905
C 1.937 0.413 -2.329
N 1.083 1.084 -1.356
C 1.172 0.472 -0.032
C 0.277 1.214 0.948
C -1.202 1.215 0.551
C -1.761 -0.179 0.422
C -2.210 -0.678 -0.828
C -2.305 0.201 -2.052
N -3.424 1.145 -2.037
N -2.619 -1.924 -1.027
N -2.609 -2.789 -0.004
C -2.225 -2.379 1.174
O -2.234 -3.283 2.185
C -1.797 -1.070 1.483
N -1.380 -0.830 2.792
N -1.790 0.406 3.358
C 2.607 0.394 0.486
H 3.164 -1.367 -0.611
H 3.983 -0.231 -2.636
H 3.824 1.337 -1.850
H 1.540 -0.596 -2.473
H 1.850 0.930 -3.284
H 1.357 2.059 -1.286
H 0.796 -0.552 -0.143
H 0.620 2.251 1.025
H 0.397 0.766 1.935
H -1.302 1.735 -0.398
H -1.760 1.766 1.305
H -1.378 0.753 -2.194
H -2.434 -0.461 -2.906
H -4.291 0.635 -1.929
H -3.356 1.766 -1.241
H -2.558 -4.105 1.796
H -1.573 -1.629 3.380
H -2.691 0.300 3.810
H -1.112 0.660 4.063
H 2.991 1.407 0.644
H 2.637 -0.122 1.447

Harmonic vibrations (cm^-1): 13, 29, 43, 68, 88, 96, 106, 116, 130, 144, 162, 199, 239, 247, 258, 267, 274, 323, 336, 343, 374, 385, 393, 408, 442, 463, 468, 503, 520, 524, 543, 562, 578, 588, 608, 644, 698, 759, 769, 784, 805, 814, 856, 868, 888, 903, 918, 923, 952, 966, 984, 999, 1023, 1046, 1061, 1092, 1096, 1119, 1127, 1139, 1147, 1154, 1178, 1183, 1188, 1212, 1228, 1255, 1287, 1287, 1297, 1307, 1322, 1332, 1349, 1359, 1369, 1371, 1380, 1383, 1396, 1399, 1403, 1410, 1439, 1472, 1475, 1476, 1481, 1494, 1497, 1505, 1520, 1532, 1616, 1642, 1665, 1688, 2289, 3000, 3022, 3028, 3030, 3034, 3042, 3075, 3084, 3089, 3093, 3098, 3099, 3129, 3144, 3469, 3477, 3495, 3549, 3580, 3580, 3772
Zero-point energy: 939 kJ/mol
Entropy at 298.15 K (vibrations below 60 cm^-1 counted as 60): 612.2 J/(mol K)
Rotational constants (GHz): 0.424, 0.190, 0.166